## Calculated vibrations (gas phase, harmonic)

### CS(=O)(=O)C/C=C\CC#N, C6H9NO2S

Vibrational wavenumbers, cm⁻¹: 32, 65, 86, 116, 188, 212, 214, 287, 310, 347, 366, 417, 460, 487, 539, 625, 692, 744, 802, 891, 916, 958, 968, 982, 991, 1007, 1085, 1165, 1190, 1246, 1264, 1279, 1339, 1358, 1378, 1422, 1452, 1459, 1462, 1480, 1707, 2295, 3055, 3064, 3066, 3120, 3130, 3169, 3181, 3182, 3199
Zero-point energy: 385.5 kJ/mol
Entropy at 298.15 K (vibrations below 60 cm^-1 counted as 60): 433.8 J/(mol K)
Rotational constants (GHz): 1.967, 0.767, 0.646

### CS(=O)(=O)C/C=C/CO, C5H10O3S

Vibrational wavenumbers, cm⁻¹: 46, 62, 86, 118, 192, 237, 240, 292, 308, 342, 356, 447, 480, 510, 544, 700, 781, 802, 916, 952, 972, 983, 1008, 1050, 1099, 1113, 1168, 1179, 1225, 1268, 1322, 1325, 1351, 1377, 1386, 1423, 1448, 1462, 1464, 1512, 1718, 3029, 3057, 3064, 3097, 3125, 3148, 3167, 3170, 3178, 3836
Zero-point energy: 401.6 kJ/mol
Entropy at 298.15 K (vibrations below 60 cm^-1 counted as 60): 427.9 J/(mol K)
Rotational constants (GHz): 3.692, 0.555, 0.549

### CS(=O)(=O)C/C=C/O, C4H8O3S

Vibrational wavenumbers, cm⁻¹: 64, 73, 161, 193, 240, 275, 314, 324, 364, 458, 466, 518, 577, 702, 782, 826, 896, 968, 973, 983, 1086, 1148, 1163, 1177, 1266, 1297, 1341, 1350, 1377, 1409, 1450, 1462, 1465, 1725, 3054, 3064, 3119, 3169, 3171, 3180, 3199, 3820
Zero-point energy: 326.9 kJ/mol
Entropy at 298.15 K (vibrations below 60 cm^-1 counted as 60): 394.0 J/(mol K)
Rotational constants (GHz): 3.859, 0.883, 0.870

### CS(=O)(=O)C/C=C\S, C4H8O2S2

Vibrational wavenumbers, cm⁻¹: 39, 62, 110, 172, 177, 201, 290, 306, 366, 422, 474, 530, 535, 673, 728, 757, 801, 899, 955, 969, 974, 999, 1044, 1159, 1184, 1251, 1267, 1351, 1370, 1385, 1453, 1460, 1463, 1663, 2731, 3060, 3063, 3121, 3170, 3177, 3193, 3212
Zero-point energy: 312.3 kJ/mol
Entropy at 298.15 K (vibrations below 60 cm^-1 counted as 60): 411.1 J/(mol K)
Rotational constants (GHz): 2.940, 0.818, 0.760

### CS(=O)(=O)C/C=C\c1ccc(C(F)(F)F)cc1, C11H11F3O2S

Vibrational wavenumbers, cm⁻¹: 8, 31, 49, 59, 71, 113, 137, 180, 201, 222, 233, 297, 315, 331, 356, 382, 407, 416, 446, 497, 502, 534, 561, 584, 609, 640, 674, 700, 749, 774, 778, 797, 829, 863, 882, 920, 971, 983, 985, 999, 1019, 1036, 1042, 1091, 1131, 1171, 1176, 1184, 1206, 1212, 1220, 1268, 1271, 1331, 1350, 1353, 1358, 1376, 1430, 1442, 1459, 1464, 1465, 1559, 1618, 1666, 1697, 3056, 3062, 3128, 3158, 3168, 3175, 3184, 3192, 3192, 3207, 3216
Zero-point energy: 540.8 kJ/mol
Entropy at 298.15 K (vibrations below 60 cm^-1 counted as 60): 538.6 J/(mol K)
Rotational constants (GHz): 0.963, 0.173, 0.157